# Computed proton affinities (gas phase, 298.15 K, from a machine-learned potential, ±0.5 kcal/mol)

## C#Cn1nc([Si](C)(C)CC=C)c(SC)c1C#N

ion formed: atom, proton affinity (kcal/mol)
- C#Cn1nc([Si](C)(C)CC=C)c([SH+]C)c1C#N: S, 198.6
- C#Cn1nc([Si](C)(C)CC=C)c(SC)c1C#[NH+]: N, 193.0

## C#Cn1ncc(O)n1

- C#Cn1nc(O)c[nH+]1: N, 197.5
- C#Cn1ncc(O)[nH+]1: N, 197.3
- C#Cn1ncc([OH2+])n1: O, 160.9

## C#Cn1nccn1

- C#Cn1ncc[nH+]1: N, 197.0

## C#Cn1ncnc1SCC1(C(=O)OC)CCCC1

- C#Cn1nc[nH+]c1SCC1(C(=O)OC)CCCC1: N, 228.1
- C#Cn1[nH+]cnc1SCC1(C(=O)OC)CCCC1: N, 212.2
- C#Cn1ncnc1[SH+]CC1(C(=O)OC)CCCC1: S, 195.1

## C#Cn1ncnn1

- C#Cn1nc[nH+]n1: N, 197.4
- C#Cn1ncn[nH+]1: N, 184.6
- C#Cn1nnc[nH+]1: N, 183.7

## C#Cn1nnc(O)c1N

- C#Cn1[nH+]nc(O)c1N: N, 214.6
- C#Cn1n[nH+]c(O)c1N: N, 213.7
- C#Cn1nnc(O)c1[NH3+]: N, 193.2
- C#Cn1nnc([OH2+])c1N: O, 170.3